Calculated reaction thermochemistry (gas phase, 298.15 K, machine-learned potential, ±0.7 kcal/mol)

reaction: type, ΔH (kcal/mol), Gibbs energy of reaction (kcal/mol)
CN(C)CCCS(C)(=O)=O + ClCl -> CN(C)CCCS(=O)(=O)CCl + Cl: chlorination of a saturated carbon, -23.3, -22.4
CN(C)CCCS(C)(=O)=O + ClCl -> CN(C)CC(Cl)CS(C)(=O)=O + Cl: chlorination of a saturated carbon, -29.7, -28.7
CN(C)CCCS(C)(=O)=O + C -> CCCN(C)C + CS(C)(=O)=O: exchange of groups with methane, 4.6, 2.6
CN(C)CCCS(C)(=O)=O + C -> CCN(C)C + CCS(C)(=O)=O: exchange of groups with methane, 3.9, 1.3
COC(=O)CCCC(=O)OC + ClCl -> COC(=O)CC(Cl)CC(=O)OC + Cl: chlorination of a saturated carbon, -29.5, -28.9
COC(=O)CCCC(=O)OC + ClCl -> COC(=O)CCC(Cl)C(=O)OC + Cl: chlorination of a saturated carbon, -26.3, -25.5
COC(=O)CCCC(=O)OC + O -> CO + COC(=O)CCCC(=O)O: hydrolysis of the C(=O)-O bond, 4.9, 2.9
COC(=O)CCCC(=O)OC + C -> CCCCC(=O)OC + COC=O: exchange of groups with methane, 9.9, 7.0
COC(=O)CCCC(C)C + C -> CC(C)C + CCCC(=O)OC: exchange of groups with methane, 2.3, 0.7
COC(=O)CCCC(C)C + ClCl -> COC(=O)CC(Cl)CC(C)C + Cl: chlorination of a saturated carbon, -31.4, -30.7
COC(=O)CCCC(C)C + O -> CC(C)CCCC(=O)O + CO: hydrolysis of the C(=O)-O bond, 4.8, 3.5
COC(=O)CCCC(C)C + C -> CCCC(C)C + COC(C)=O: exchange of groups with methane, 2.9, -0.2
COC(=O)CCCC(F)(F)F + C -> CC(F)(F)F + CCCC(=O)OC: exchange of groups with methane, 2.1, 0.3
COC(=O)CCCC(F)(F)F + ClCl -> COC(=O)C(Cl)CCC(F)(F)F + Cl: chlorination of a saturated carbon, -25.6, -24.6
COC(=O)CCCC(F)(F)F + ClCl -> COC(=O)CCC(Cl)C(F)(F)F + Cl: chlorination of a saturated carbon, -26.2, -25.2
COC(=O)CCCC(F)(F)F + C -> CCCCC(F)(F)F + COC=O: exchange of groups with methane, 9.5, 6.9
COC(=O)CCCC1CC1 + C -> CCCC1CC1 + COC(C)=O: exchange of groups with methane, 3.0, 0.0
COC(=O)CCCC1CC1 + C -> CCC(=O)OC + CCC1CC1: exchange of groups with methane, 3.0, 0.4
COC(=O)CCCC1CC1 + [H][H] -> CCCCCCC(=O)OC: opening of the three-membered ring with hydrogen, -35.7, -28.5
COC(=O)CCCC1CC1 + O -> CO + O=C(O)CCCC1CC1: hydrolysis of the C(=O)-O bond, 4.8, 3.5
COC(=O)CCCC=[N+]=[N-] + C -> CCCC=[N+]=[N-] + COC(C)=O: exchange of groups with methane, 3.2, -0.1
COC(=O)CCCC=[N+]=[N-] + ClCl -> COC(=O)CC(Cl)CC=[N+]=[N-] + Cl: chlorination of a saturated carbon, -30.9, -30.1
COC(=O)CCCC=[N+]=[N-] + O -> COC(=O)CCCCO + N#N: exchange of diazo nitrogen for water, -56.8, -55.4
COC(=O)CCCC=[N+]=[N-] + ClCl -> COC(=O)CCC(Cl)C=[N+]=[N-] + Cl: chlorination of a saturated carbon, -31.5, -30.8
COC(=O)CCCCN + ClCl -> NCCCCC(=O)OCCl + Cl: chlorination of a saturated carbon, -27.6, -27.3
COC(=O)CCCCN + ClCl -> COC(=O)CC(Cl)CCN + Cl: chlorination of a saturated carbon, -31.1, -29.6
COC(=O)CCCCN + O -> CO + NCCCCC(=O)O: hydrolysis of the C(=O)-O bond, 4.6, 4.8
COC(=O)CCCCN + C -> CCCCN + COC(C)=O: exchange of groups with methane, 2.9, -0.1
COC(=O)CCCCO -> C=CCCC(=O)OC + O: loss of water, 8.4, -3.6
COC(=O)CCCCO -> COC(=O)CCCC=O + [H][H]: loss of hydrogen from the alcohol, 15.7, 6.4
COC(=O)CCCCO + O -> CO + O=C(O)CCCCO: hydrolysis of the C(=O)-O bond, 2.9, 1.9
COC(=O)CCCCO + C -> CCCC(=O)OC + CCO: exchange of groups with methane, 2.7, -0.4
COC(=O)CCCN(C)C + ClCl -> CN(C)CCCC(=O)OCCl + Cl: chlorination of a saturated carbon, -28.7, -27.9
COC(=O)CCCN(C)C + O -> CN(C)CCCC(=O)O + CO: hydrolysis of the C(=O)-O bond, 4.8, 3.7
COC(=O)CCCN(C)C + ClCl -> COC(=O)CCC(Cl)N(C)C + Cl: chlorination of a saturated carbon, -35.9, -35.7
COC(=O)CCCN(C)C + C -> CCCCN(C)C + COC=O: exchange of groups with methane, 11.3, 8.2
COC(=O)CCCNC(C)=O + O -> CC(=O)O + COC(=O)CCCN: hydrolysis of the C(=O)-N bond, 6.5, 5.2
COC(=O)CCCNC(C)=O + C -> CCCC(=O)OC + CNC(C)=O: exchange of groups with methane, 6.0, 2.4
COC(=O)CCCNC(C)=O + ClCl -> COC(=O)CCC(Cl)NC(C)=O + Cl: chlorination of a saturated carbon, -32.3, -31.7
COC(=O)CCCNC(C)=O + O -> CC(=O)NCCCC(=O)O + CO: hydrolysis of the C(=O)-O bond, 5.1, 3.6
COC(=O)CCCS(C)(=O)=O + C -> CCCS(C)(=O)=O + COC(C)=O: exchange of groups with methane, 3.8, -0.7
COC(=O)CCCS(C)(=O)=O + O -> CO + CS(=O)(=O)CCCC(=O)O: hydrolysis of the C(=O)-O bond, 5.3, 3.2
COC(=O)CCCS(C)(=O)=O + ClCl -> COC(=O)CC(Cl)CS(C)(=O)=O + Cl: chlorination of a saturated carbon, -27.3, -27.2
COC(=O)CCCS(C)(=O)=O + C -> CCCC(=O)OC + CS(C)(=O)=O: exchange of groups with methane, 4.4, 1.3